Proton affinities of ClCC1CCCCN1 (computed, isolated molecules, 298.15 K, ±1.9 kJ/mol)

ion formed: atom | proton affinity (kJ/mol)
- ClCC1CCCC[NH2+]1: N | 946.7